Enthalpies of homolysis (calculated, isolated molecules, 298.15 K, ±0.02 eV):

CNc1ccc[nH]1

| bond | radicals formed | enthalpy of homolysis (eV) |
| --- | --- | --- |
| C-N | [CH3] (methyl radical) + [NH]c1ccc[nH]1 | 2.568 |
| C-N | C[NH] + [c]1ccc[nH]1 | 4.544 |
| C-H | [CH2]Nc1ccc[nH]1 + [H] (hydrogen atom) | 4.004 |
| N-H | C[N]c1ccc[nH]1 + [H] (hydrogen atom) | 3.319 |
| C-H | CNc1[c]cc[nH]1 + [H] (hydrogen atom) | 5.188 |
| C-H | CNc1c[c]c[nH]1 + [H] (hydrogen atom) | 5.157 |
| C-H | CNc1cc[c][nH]1 + [H] (hydrogen atom) | 5.163 |
| N-H | CNC1=CC=C[N]1 + [H] (hydrogen atom) | 3.341 |

CSc1cccc2cc(C(F)(F)F)[nH]c12

| bond | radicals formed | enthalpy of homolysis (eV) |
| --- | --- | --- |
| C-S | [CH3] (methyl radical) + FC(F)(F)c1cc2cccc([S])c2[nH]1 | 2.774 |
| C-S | C[S] + FC(F)(F)c1cc2ccc[c]c2[nH]1 | 3.859 |
| C-C | CSc1cccc2c[c][nH]c12 + F[C](F)F | 5.030 |
| C-F | CSc1cccc2cc([C](F)F)[nH]c12 + [F] (fluorine atom) | 5.127 |
| C-H | [CH2]Sc1cccc2cc(C(F)(F)F)[nH]c12 + [H] (hydrogen atom) | 4.079 |
| C-H | CSc1[c]ccc2cc(C(F)(F)F)[nH]c12 + [H] (hydrogen atom) | 4.938 |
| C-H | CSc1c[c]cc2cc(C(F)(F)F)[nH]c12 + [H] (hydrogen atom) | 4.909 |
| C-H | CSc1cc[c]c2cc(C(F)(F)F)[nH]c12 + [H] (hydrogen atom) | 4.925 |
| C-H | CSc1cccc2[c]c(C(F)(F)F)[nH]c12 + [H] (hydrogen atom) | 5.237 |
| N-H | CSc1cccc2c1[N]C(C(F)(F)F)=C2 + [H] (hydrogen atom) | 3.957 |

COCN=CCC(C)C

| bond | radicals formed | enthalpy of homolysis (eV) |
| --- | --- | --- |
| C-O | [CH3] (methyl radical) + CC(C)CC=NC[O] | 3.579 |
| C-O | C[O] (methoxy radical) + [CH2]N=CCC(C)C | 3.329 |
| C-N | [CH2]OC + CC(C)CC=[N] | 3.200 |
| C-C | [CH]=NCOC + [CH2]C(C)C | 3.944 |
| C-C | [CH2]C=NCOC + C[CH]C (isopropyl radical) | 3.337 |
| C-C | C[CH]CC=NCOC + [CH3] (methyl radical) | 3.862 |
| C-H | [CH2]OCN=CCC(C)C + [H] (hydrogen atom) | 4.184 |
| C-H | CO[CH]N=CCC(C)C + [H] (hydrogen atom) | 3.472 |
| C-H | COCN=[C]CC(C)C + [H] (hydrogen atom) | 4.208 |
| C-H | COCN=C[CH]C(C)C + [H] (hydrogen atom) | 3.809 |
| C-H | COCN=CC[C](C)C + [H] (hydrogen atom) | 4.212 |
| C-H | [CH2]C(C)CC=NCOC + [H] (hydrogen atom) | 4.416 |

N#Cc1cccc2ccc(C(=O)O)cc12

| bond | radicals formed | enthalpy of homolysis (eV) |
| --- | --- | --- |
| C-C | [C]#N + O=C(O)c1ccc2ccc[c]c2c1 | 5.809 |
| C-C | N#Cc1cccc2cc[c]cc12 + O=[C]O | 4.623 |
| C-O | N#Cc1cccc2ccc([C]=O)cc12 + [OH] (hydroxyl radical) | 4.763 |
| C-H | N#Cc1[c]ccc2ccc(C(=O)O)cc12 + [H] (hydrogen atom) | 4.973 |
| C-H | N#Cc1c[c]cc2ccc(C(=O)O)cc12 + [H] (hydrogen atom) | 4.928 |
| C-H | N#Cc1cc[c]c2ccc(C(=O)O)cc12 + [H] (hydrogen atom) | 4.927 |
| C-H | N#Cc1cccc2[c]cc(C(=O)O)cc12 + [H] (hydrogen atom) | 4.934 |
| C-H | N#Cc1cccc2c[c]c(C(=O)O)cc12 + [H] (hydrogen atom) | 4.982 |
| O-H | N#Cc1cccc2ccc(C([O])=O)cc12 + [H] (hydrogen atom) | 4.785 |
| C-H | N#Cc1cccc2ccc(C(=O)O)[c]c12 + [H] (hydrogen atom) | 5.002 |